Calculated tautomers (gas phase, 298.15 K, machine-learned potential, ±0.5 kcal/mol):

tautomer A	tautomer B	ΔH (A to B) (kcal/mol)	ΔG (A to B) (kcal/mol)
N=C(O)c1cccc(OCN)c1	NCOc1cccc(C(N)=O)c1	-11.8	-11.8